Geometry and vibrations, computed (gas phase, Å, at the energy minimum):

C[Si](C)(C)/C=C/C=N/O, C6H13NOSi

22
C6H13NOSi
H -1.131 -5.232 2.137
Si 0.196 1.197 -0.453
H -2.251 1.091 -0.048
H -0.696 0.855 -2.740
H -0.063 2.492 -2.549
N -0.871 -3.503 1.503
C -0.303 -1.406 0.589
H 1.440 3.281 0.039
H 2.549 1.932 -0.195
C -0.026 -2.808 0.837
C 0.111 1.443 -2.303
O -0.427 -4.822 1.629
C 1.593 2.221 0.245
H 0.887 -3.261 0.457
C 0.528 -0.603 -0.101
H 1.444 -1.059 -0.475
H -1.643 2.734 0.130
H 1.043 1.140 -2.782
H 1.672 2.096 1.326
C -1.422 1.686 0.337
H -1.392 1.561 1.420
H -1.237 -1.036 0.996

Frequencies (harmonic, cm-1): 43, 80, 87, 147, 152, 169, 175, 182, 192, 199, 220, 281, 312, 370, 419, 426, 574, 625, 677, 703, 703, 739, 753, 789, 826, 864, 866, 889, 961, 988, 1025, 1147, 1246, 1277, 1288, 1289, 1296, 1317, 1434, 1458, 1460, 1462, 1470, 1471, 1479, 1628, 1669, 3027, 3028, 3028, 3097, 3108, 3110, 3111, 3114, 3115, 3115, 3124, 3162, 3840
Zero-point energy: 4.885 eV
Entropy at 298.15 K (vibrations below 60 cm^-1 counted as 60): 467.9 J/(mol K)
Rotational constants (GHz): 2.983, 0.479, 0.473

C[Si](C)(C)/C=C\C=N/O, C6H13NOSi

22
C6H13NOSi
C 0.002 -1.605 -1.386
H 3.210 -1.014 -1.178
H -4.404 1.381 2.304
H 0.468 -1.794 -2.355
H 0.908 -0.295 2.104
H 1.466 2.090 -0.829
H -0.016 -2.545 -0.833
C -2.034 0.652 0.662
H -1.816 0.598 -0.397
H -0.077 1.674 -1.567
Si 0.955 -0.302 -0.446
C 0.238 -0.077 1.275
H -1.281 0.400 2.671
H -1.032 -1.309 -1.567
C 2.719 -0.865 -0.216
C 0.936 1.315 -1.384
H 1.428 1.199 -2.351
O -3.491 1.090 2.282
H 3.298 -0.128 0.343
C -1.001 0.316 1.630
N -3.237 1.028 0.907
H 2.763 -1.808 0.330

Frequencies (harmonic, cm-1): 36, 68, 94, 141, 151, 159, 171, 175, 200, 210, 229, 261, 324, 425, 508, 528, 606, 678, 681, 703, 707, 722, 742, 783, 790, 866, 866, 878, 913, 926, 1026, 1087, 1239, 1290, 1292, 1298, 1333, 1359, 1412, 1457, 1460, 1460, 1470, 1471, 1477, 1605, 1677, 3028, 3029, 3029, 3110, 3110, 3111, 3112, 3113, 3117, 3117, 3185, 3196, 3848
Zero-point energy: 4.901 eV
Entropy at 298.15 K (vibrations below 60 cm^-1 counted as 60): 464.3 J/(mol K)
Rotational constants (GHz): 2.690, 0.622, 0.601

C[Si](C)(C)/C=C\C=N\OC(F)(F)F, C7H12F3NOSi

25
C7H12F3NOSi
H 1.447 -2.852 -0.642
C -3.266 2.262 -2.622
C 1.384 -1.766 -0.731
Si 1.172 -0.994 0.957
H -0.951 0.147 -0.722
O -2.482 1.362 -1.969
H 2.300 -1.416 -1.208
F -4.194 1.558 -3.246
H -0.419 -2.649 1.859
H 2.515 -1.026 3.038
H 0.501 2.770 0.153
H 1.990 1.389 1.385
C -0.735 1.209 -0.651
H 2.651 -2.557 2.176
F -3.856 3.113 -1.795
N -1.465 2.060 -1.268
F -2.589 2.968 -3.517
C 0.377 1.693 0.145
C 2.605 -1.475 2.048
H -0.572 -1.113 2.712
H 0.555 -1.538 -1.402
H -1.298 -1.314 1.121
H 3.554 -1.150 1.618
C 1.204 0.882 0.831
C -0.429 -1.565 1.730

Frequencies (harmonic, cm-1): 24, 33, 52, 69, 120, 136, 146, 146, 161, 166, 181, 210, 218, 230, 265, 310, 375, 423, 467, 473, 566, 615, 626, 648, 679, 688, 703, 708, 723, 734, 787, 789, 867, 867, 878, 899, 974, 1000, 1025, 1105, 1233, 1246, 1271, 1291, 1292, 1294, 1301, 1346, 1412, 1457, 1459, 1459, 1470, 1471, 1477, 1604, 1666, 3028, 3029, 3030, 3110, 3111, 3112, 3113, 3116, 3117, 3118, 3149, 3167
Zero-point energy: 5.023 eV
Entropy at 298.15 K (vibrations below 60 cm^-1 counted as 60): 537.3 J/(mol K)
Rotational constants (GHz): 1.679, 0.233, 0.227

C[Si](C)(C)/C=C/C=N/[N+](=O)[O-], C6H12N2O2Si

23
C6H12N2O2Si
H -0.089 -0.005 3.436
C -2.594 -0.013 1.312
H 1.291 -0.091 2.348
H 0.273 -2.816 1.263
H 0.231 1.321 2.323
H -0.728 -0.563 -1.417
N 2.289 1.687 -2.344
O 2.463 0.909 -4.497
N 2.559 1.869 -3.755
H 0.747 0.466 -2.985
H -3.228 -0.469 0.550
O 2.904 2.988 -4.051
H -3.006 -0.276 2.288
C 1.283 0.916 -2.152
Si -0.830 -0.600 1.165
C -0.752 -2.455 1.345
H 1.436 1.077 -0.005
H -1.345 -2.951 0.576
C 0.254 0.236 2.429
H -2.660 1.070 1.200
C -0.209 -0.161 -0.548
C 0.852 0.626 -0.798
H -1.141 -2.766 2.316

Frequencies (harmonic, cm-1): 22, 46, 62, 68, 149, 152, 153, 169, 175, 177, 199, 211, 232, 282, 344, 368, 453, 594, 632, 680, 684, 706, 708, 748, 756, 788, 802, 839, 868, 869, 877, 903, 1004, 1037, 1161, 1252, 1291, 1292, 1299, 1318, 1328, 1361, 1458, 1460, 1461, 1471, 1471, 1478, 1613, 1643, 1664, 3030, 3030, 3030, 3100, 3112, 3113, 3114, 3116, 3117, 3118, 3125, 3175
Zero-point energy: 4.833 eV
Entropy at 298.15 K (vibrations below 60 cm^-1 counted as 60): 505.0 J/(mol K)
Rotational constants (GHz): 2.433, 0.298, 0.292

C[Si](C)(C)/C=C/C=N\[N+](=O)[O-], C6H12N2O2Si

23
C6H12N2O2Si
H -2.632 0.780 1.825
H 0.922 -1.564 1.422
H 0.616 -2.262 -0.171
H -2.447 -0.836 2.500
Si -1.141 -0.613 0.416
H -3.195 -0.484 -0.966
H -0.921 1.686 -0.754
N 2.836 2.374 -1.463
C 0.141 -1.922 0.750
O 3.985 0.470 -1.799
H -2.990 -2.095 -0.283
C 1.015 0.956 -0.606
H 1.688 0.167 -0.292
C 1.597 2.127 -1.243
O 4.107 1.444 0.142
C -2.459 -1.256 -0.737
C -0.311 0.851 -0.410
H -1.160 0.354 2.697
H -0.326 -2.788 1.220
N 3.698 1.329 -0.993
C -1.915 -0.021 2.006
H -2.029 -1.601 -1.677
H 0.920 2.904 -1.583

Frequencies (harmonic, cm-1): 21, 44, 63, 77, 135, 140, 150, 168, 174, 191, 199, 208, 255, 286, 350, 379, 537, 620, 628, 639, 680, 705, 707, 737, 760, 787, 833, 867, 868, 872, 878, 897, 971, 1019, 1126, 1256, 1291, 1292, 1300, 1340, 1355, 1361, 1458, 1460, 1461, 1470, 1471, 1478, 1614, 1639, 1666, 3029, 3030, 3030, 3100, 3111, 3112, 3113, 3116, 3118, 3118, 3159, 3168
Zero-point energy: 4.841 eV
Entropy at 298.15 K (vibrations below 60 cm^-1 counted as 60): 501.8 J/(mol K)
Rotational constants (GHz): 1.858, 0.397, 0.385

C[Si](C)(C)/C=C\C=N/[N+](=O)[O-], C6H12N2O2Si

23
C6H12N2O2Si
H 1.919 -1.774 -2.218
C -0.884 -2.002 -0.551
N -2.116 3.565 0.439
C 2.107 -1.815 -1.144
H 1.974 -0.539 1.866
H 2.256 -2.861 -0.873
Si 0.693 -1.072 -0.185
O -2.800 3.733 -0.547
C 0.546 0.712 -0.780
C -0.314 1.675 -0.395
H -1.121 -1.961 -1.614
C -1.332 1.446 0.618
N -2.207 2.274 1.059
H -1.740 -1.603 -0.006
O -1.420 4.380 1.004
H -0.774 -3.051 -0.272
H -1.391 0.468 1.080
H 1.254 1.014 -1.548
H 1.247 -2.143 1.963
C 1.075 -1.114 1.642
H 3.039 -1.284 -0.947
H -0.273 2.663 -0.839
H 0.264 -0.712 2.250

Frequencies (harmonic, cm-1): 28, 44, 60, 86, 134, 140, 152, 159, 172, 173, 207, 224, 241, 276, 420, 424, 591, 615, 623, 626, 680, 688, 705, 710, 753, 783, 796, 866, 868, 869, 878, 887, 970, 1019, 1086, 1257, 1294, 1296, 1302, 1347, 1358, 1413, 1457, 1459, 1459, 1470, 1471, 1477, 1598, 1640, 1664, 3029, 3030, 3030, 3111, 3112, 3113, 3115, 3116, 3118, 3118, 3163, 3174
Zero-point energy: 4.844 eV
Entropy at 298.15 K (vibrations below 60 cm^-1 counted as 60): 500.1 J/(mol K)
Rotational constants (GHz): 2.151, 0.393, 0.393